**Acidities of NC(=O)C1CCN([N+](=O)[O-])C1, calculated (gas phase, 298.15 K, machine-learned potential, ±0.5 kcal/mol)**

ion formed                       atom  deprotonation enthalpy (kcal/mol)
[NH-]C(=O)C1CCN([N+](=O)[O-])C1  N     345.9
NC(=O)[C-]1CCN([N+](=O)[O-])C1   C     359.2